Electron affinities of radicals (calculated, gas phase, 298.15 K, ±0.03 eV)

radical: anion; electron affinity (eV)
C=COC(=O)[CH]c1ccc(C(F)(F)F)cc1: C=COC(=O)[CH-]c1ccc(C(F)(F)F)cc1; 2.706